Reaction energies, computed (gas phase, 298.15 K, ±0.02 to 0.05 eV)

reaction: reaction enthalpy (eV)
- C[Si](C)(C)c1cncc2nscc12 + ClCl = C[Si](C)(C)c1cncc2nsc(Cl)c12 + Cl: -1.002
- C[Si](C)(C)c1cncc2nscc12 + O[N+](=O)[O-] = C[Si](C)(C)c1cnc([N+](=O)[O-])c2nscc12 + O: -1.061
- C[Si](C)(C)c1cncc2nscc12 + ClCl = C[Si](C)(CCl)c1cncc2nscc12 + Cl: -1.096
- C[Si](C)(C)c1cncc2nscc12 + ClCl = C[Si](C)(C)c1cnc(Cl)c2nscc12 + Cl: -1.321
- C=CCc1ccc(OC)cc1 + C = C=CC + COc1ccc(C)cc1: 0.110
- C=CCc1ccc(OC)cc1 + Cl = COc1ccc(CCCCl)cc1: -0.695
- C=CCc1ccc(OC)cc1 + O[N+](=O)[O-] = C=CCc1ccc(OC)cc1[N+](=O)[O-] + O: -1.237
- C=CCc1ccc(OC)cc1 + Br = COc1ccc(CC(C)Br)cc1: -0.877
- CCCN(C)C(=O)C[N+](=O)[O-] + 3 [H][H] = CCCN(C)C(=O)CN + 2 O: -4.636
- CCCN(C)C(=O)C[N+](=O)[O-] + O = CCCNC + O=C(O)C[N+](=O)[O-]: 0.411
- CCCN(C)C(=O)C[N+](=O)[O-] + C = CCCN(C)C=O + CC[N+](=O)[O-]: 0.083
- CCCN(C)C(=O)C[N+](=O)[O-] + C = CCC + CN(C)C(=O)C[N+](=O)[O-]: 0.226
- O=[N+]([O-])CCCCCS + 3 [H][H] = NCCCCCS + 2 O: -4.413
- O=[N+]([O-])CCCCCS + ClCl = O=[N+]([O-])CCCC(Cl)CS + Cl: -1.333
- O=[N+]([O-])CCCCCS + C = CCCC[N+](=O)[O-] + CCS: 0.110
- O=[N+]([O-])CCCCCS + ClCl = O=[N+]([O-])C(Cl)CCCCS + Cl: -1.072
- CC(C[Si](C)(C)C)c1ccc(C(N)=O)cc1P(C)C + ClCl = CC(C[Si](C)(C)C)c1ccc(C(N)=O)c(Cl)c1P(C)C + Cl: -0.980
- CC(C[Si](C)(C)C)c1ccc(C(N)=O)cc1P(C)C + O[N+](=O)[O-] = CC(C[Si](C)(C)C)c1cc([N+](=O)[O-])c(C(N)=O)cc1P(C)C + O: -1.138
- CC(C[Si](C)(C)C)c1ccc(C(N)=O)cc1P(C)C + ClCl = CC(C[Si](C)(C)C)c1cc(Cl)c(C(N)=O)cc1P(C)C + Cl: -1.254
- CC(C[Si](C)(C)C)c1ccc(C(N)=O)cc1P(C)C + C = CC + CP(C)c1cc(C(N)=O)ccc1CC[Si](C)(C)C: 0.122
- CN=C(C)C(F)F + ClCl = CN=C(C)C(F)(F)Cl + Cl: -1.179
- CN=C(C)C(F)F + C = CC(F)F + CC=NC: 0.031
- CN=C(C)C(F)F + [H][H] = CNC(C)C(F)F: -0.964
- CN=C(C)C(F)F + ClCl = CC(=NCCl)C(F)F + Cl: -1.195